Bonds broken and formed (computed, isolated molecules, 298.15 K, bond dissociation enthalpies in kJ/mol, ±2 kJ/mol)

CC(CF)C(C)(C)C + hydrogen fluoride, F → CC(F)CF + isobutane, CC(C)C: ΔH 36.3 kJ/mol
  broken: C-C in CC(CF)C(C)(C)C 346.5, F-H in hydrogen fluoride, F 570.3
  formed: C-F in CC(F)CF 475.6, C-H in isobutane, CC(C)C 404.9

CC(C)(C)C(O)S + bromine, BrBr → bromomethane, CBr + CC(C)(Br)C(O)S: ΔH -29.7 kJ/mol
  broken: C-C in CC(C)(C)C(O)S 358.1, Br-Br in bromine, BrBr 192.5
  formed: C-Br in bromomethane, CBr 293.5, C-Br in CC(C)(Br)C(O)S 286.8

NCc1c[nH]c(O)n1 + methane, C → COc1nc(CN)c[nH]1 + hydrogen, [H][H]: ΔH 95.7 kJ/mol
  broken: O-H in NCc1c[nH]c(O)n1 320.4, C-H in methane, C 438.0
  formed: O-C in COc1nc(CN)c[nH]1 227.3, H-H in hydrogen, [H][H] 435.4

C#CC(C)(C)CBr + chlorine, ClCl → C#CC(C)(CCl)CBr + hydrogen chloride, Cl: ΔH -115.0 kJ/mol
  broken: C-H in C#CC(C)(C)CBr 433.2, Cl-Cl in chlorine, ClCl 242.0
  formed: C-Cl in C#CC(C)(CCl)CBr 359.1, H-Cl in hydrogen chloride, Cl 431.1

C=CCP(C)C + hydrogen, [H][H] → CP(C)C + ethylene, C=C: ΔH -32.0 kJ/mol
  broken: C-C in C=CCP(C)C 402.4, H-H in hydrogen, [H][H] 435.4
  formed: C-H in CP(C)C 407.7, C-H in ethylene, C=C 462.1